**Proton affinities (computed, isolated molecules, 298.15 K, ±1.9 kJ/mol)**

Sc1ccc(Cl)[nH]1:

ion formed: atom; proton affinity (kJ/mol)
[SH2+]c1ccc(Cl)[nH]1: S; 768

Sc1ccc(S)[nH]1:

Sc1ccc([SH2+])[nH]1: S; 768

C#CCc1cc[nH]n1:

C#CCc1cc[nH][nH+]1: N; 915

C#CCc1ccn[nH]1:

C#CCc1cc[nH+][nH]1: N; 916

C#Cc1cc(F)[nH]n1:

C#Cc1cc(F)[nH][nH+]1: N; 872

C#Cc1cc(F)n[nH]1:

C#Cc1cc(F)[nH+][nH]1: N; 854

C=C(C)c1cc[nH]n1:

C=C(C)c1cc[nH][nH+]1: N; 914

C=C(C)c1ccn[nH]1:

C=C(C)c1cc[nH+][nH]1: N; 918